# Effects of one substituent, calculated (isolated molecules, 298.15 K, ±0.02 eV)

## Bond dissociation enthalpy

substituent,molecule,product,bond dissociation enthalpy (eV)
phenyl,CCCC(C)c1ccccc1,[CH2]CC + C[CH]c1ccccc1,3.314
ethynyl,C#CC(C)CCC,C#C[CH]C + [CH2]CC,3.365
formyl,CCCC(C)C=O,[CH2]CC + C[CH]C=O,3.391
dimethylamino,CCCC(C)N(C)C,[CH2]CC + C[CH]N(C)C,3.464
cyano,CCCC(C)C#N,[CH2]CC + C[CH]C#N,3.541
carboxy,CCCC(C)C(=O)O,[CH2]CC + C[CH]C(=O)O,3.548
amino,CCCC(C)N,[CH2]CC + C[CH]N,3.564
peroxycarboxy,CCCC(C)C(=O)OO,[CH2]CC + C[CH]C(=O)OO,3.590
nitroamino,CCCC(C)N[N+](=O)[O-],[CH2]CC + C[CH]N[N+](=O)[O-],3.639
cyclopropyl,CCCC(C)C1CC1,[CH2]CC + C[CH]C1CC1,3.722
isopropyl,CCCC(C)C(C)C,[CH2]CC + C[CH]C(C)C,3.723
ethyl,CCCC(C)CC,[CH2]CC + C[CH]CC,3.753
methyl,CCCC(C)C,[CH2]CC + C[CH]C,3.773
nitro,CCCC(C)[N+](=O)[O-],[CH2]CC + C[CH][N+](=O)[O-],3.783
aminomethyl,CCCC(C)CN,[CH2]CC + C[CH]CN,3.791
benzyl,CCCC(C)Cc1ccccc1,[CH2]CC + C[CH]Cc1ccccc1,3.813
chloro,CCCC(C)Cl,[CH2]CC + C[CH]Cl,3.821
bromo,CCCC(C)Br,[CH2]CC + C[CH]Br,3.866
methylsulfonyl,CCCC(C)S(C)(=O)=O,[CH2]CC + C[CH]S(C)(=O)=O,3.873
trifluoromethyl,CCCC(C)C(F)(F)F,[CH2]CC + C[CH]C(F)(F)F,3.894

substituent,molecule,product,bond dissociation enthalpy (eV)
chloro,COP(=O)(OC)OCC(=O)NCCl,COP(=O)(OC)OC[C]=O + [NH]CCl,4.259
methoxycarbonyl,COC(=O)CNC(=O)COP(=O)(OC)OC,COC(=O)C[NH] + COP(=O)(OC)OC[C]=O,4.306
nitro,COP(=O)(OC)OCC(=O)NC[N+](=O)[O-],COP(=O)(OC)OC[C]=O + [NH]C[N+](=O)[O-],4.341
H,CNC(=O)COP(=O)(OC)OC,C[NH] + COP(=O)(OC)OC[C]=O,4.349
methyl,CCNC(=O)COP(=O)(OC)OC,CC[NH] + COP(=O)(OC)OC[C]=O,4.353
amino,COP(=O)(OC)OCC(=O)NCN,COP(=O)(OC)OC[C]=O + [NH]CN,4.353
bromo,COP(=O)(OC)OCC(=O)NCBr,COP(=O)(OC)OC[C]=O + [NH]CBr,4.384
trifluoromethyl,COP(=O)(OC)OCC(=O)NCC(F)(F)F,COP(=O)(OC)OC[C]=O + [NH]CC(F)(F)F,4.409

## Imine formation with methylamine with CN

substituent,molecule,product,reaction enthalpy (eV)
cyanomethyl,C[Si](C)(C)CC(=O)CCC#N,CN=C(CCC#N)C[Si](C)(C)C + O,-0.014
carbamoyl,C[Si](C)(C)CC(=O)CC(N)=O,CN=C(CC(N)=O)C[Si](C)(C)C + O,-0.004
4-chlorophenyl,C[Si](C)(C)CC(=O)Cc1ccc(Cl)cc1,CN=C(Cc1ccc(Cl)cc1)C[Si](C)(C)C + O,0.001
carboxymethyl,C[Si](C)(C)CC(=O)CCC(=O)O,CN=C(CCC(=O)O)C[Si](C)(C)C + O,0.057
H,CC(=O)C[Si](C)(C)C,CN=C(C)C[Si](C)(C)C + O,0.067
2-thienyl,C[Si](C)(C)CC(=O)Cc1cccs1,CN=C(Cc1cccs1)C[Si](C)(C)C + O,0.068
ethyl,CCCC(=O)C[Si](C)(C)C,CCCC(C[Si](C)(C)C)=NC + O,0.074